**Tautomeric equilibria, calculated (isolated molecules, 298.15 K, from a machine-learned potential, ±0.02 eV)**

tautomer A: tautomer B; ΔH (A to B) (eV); ΔG (A to B) (eV)
- O=C(OC[N+](=O)[O-])C(O)Cc1ccccc1: [O-][N+](O)=COC(O)=C(O)Cc1ccccc1; 1.667; 1.642
- O=C(OC[N+](=O)[O-])C(O)Cc1ccccc1: [O-][N+](O)=COC(O)C(O)=Cc1ccccc1; 1.406; 1.403
- O=C(OC[N+](=O)[O-])C(O)Cc1ccccc1: O=C(Cc1ccccc1)C(O)OC[N+](=O)[O-]; 0.434; 0.424
- O=C(OC[N+](=O)[O-])C(O)Cc1ccccc1: O=C(Cc1ccccc1)C(O)OC=[N+]([O-])O; 1.148; 1.162
- O=C(OC[N+](=O)[O-])C(O)Cl: O=C(Cl)C(O)OC=[N+]([O-])O; 0.947; 0.946
- O=C(OC[N+](=O)[O-])C(O)Cl: O=[N+]([O-])COC(O)=C(O)Cl; 1.118; 1.133
- O=C(OC[N+](=O)[O-])C(O)Cl: O=C(OC=[N+]([O-])O)C(O)Cl; 0.734; 0.712
- O=C(OC[N+](=O)[O-])C(O)Cl: O=C(Cl)C(O)OC[N+](=O)[O-]; 0.343; 0.342
- O=C(OC[N+](=O)[O-])C(O)F: O=C(F)C(O)OC=[N+]([O-])O; 0.710; 0.737
- O=C(OC[N+](=O)[O-])C(O)F: O=C(F)C(O)OC[N+](=O)[O-]; 0.194; 0.191
- O=C(OC[N+](=O)[O-])C(O)F: [O-][N+](O)=COC(O)=C(O)F; 1.843; 1.847
- O=C(OC[N+](=O)[O-])C(O)F: O=[N+]([O-])COC(O)=C(O)F; 1.301; 1.308
- O=C(OC[N+](=O)[O-])C(O)S: O=C(S)C(O)OC[N+](=O)[O-]; 0.154; 0.172
- O=C(OC[N+](=O)[O-])C(O)S: O=C(OC=[N+]([O-])O)C(O)S; 0.811; 0.781
- O=C(OC[N+](=O)[O-])C(O)S: [O-][N+](O)=COC(O)=C(O)S; 1.571; 1.565
- O=C(OC[N+](=O)[O-])C(O)S: O=C(S)C(O)OC=[N+]([O-])O; 0.752; 0.789
- O=C(OC[N+](=O)[O-])C(O)[N+](=O)[O-]: O=C(OC[N+](=O)[O-])C(O)=[N+]([O-])O; 0.274; 0.324
- O=C(OC[N+](=O)[O-])C(O)[N+](=O)[O-]: O=[N+]([O-])COC(O)=C(O)[N+](=O)[O-]; 0.646; 0.701
- O=C(OC[N+](=O)[O-])C(O)[N+](=O)[O-]: O=[N+]([O-])C(O)=C(O)OC=[N+]([O-])O; 1.363; 1.401
- O=C(OC[N+](=O)[O-])C(O)[N+](=O)[O-]: O=C(OC=[N+]([O-])O)C(O)=[N+]([O-])O; 1.013; 1.036
- O=C(OC[N+](=O)[O-])C(O)c1ccccc1: [O-][N+](O)=COC(O)=C(O)c1ccccc1; 1.537; 1.548
- O=C(OC[N+](=O)[O-])C(O)c1ccccc1: O=[N+]([O-])COC(O)=C(O)c1ccccc1; 0.923; 0.937
- O=C(OC[N+](=O)[O-])C(O)c1ccccc1: O=C(c1ccccc1)C(O)OC[N+](=O)[O-]; 0.284; 0.301
- O=C(OC[N+](=O)[O-])C(O)c1ccccc1: O=C(OC=[N+]([O-])O)C(O)c1ccccc1; 0.716; 0.696
- O=C(OCc1ccccc1)C(O)C1CC1: OC(=C1CC1)C(O)OCc1ccccc1; 1.549; 1.504
- O=C(OCc1ccccc1)C(O)C1CC1: O=C(C1CC1)C(O)OCc1ccccc1; 0.449; 0.434
- O=C(OCc1ccccc1)C(O)C1CC1: OC(OCc1ccccc1)=C(O)C1CC1; 1.098; 1.086
- O=C(OCc1ccccc1)C(O)Cl: OC(Cl)=C(O)OCc1ccccc1; 1.267; 1.247
- O=C(OCc1ccccc1)C(O)Cl: O=C(Cl)C(O)OCc1ccccc1; 0.438; 0.422
- O=C(OCc1ccccc1)C(O)O: O=C(O)C(O)OCc1ccccc1; 0.013; 0.008
- O=C(OCc1ccccc1)C(O)O: OC(O)=C(O)OCc1ccccc1; 1.209; 1.199
- O=C(OCc1ccccc1)C(O)[N+](=O)[O-]: O=[N+]([O-])C(O)=C(O)OCc1ccccc1; 0.654; 0.696
- O=C(OCc1ccccc1)C(O)[N+](=O)[O-]: O=C(C(O)OCc1ccccc1)[N+](=O)[O-]; 0.811; 0.803
- O=C(OCc1ccccc1)C(O)[N+](=O)[O-]: O=C(OCc1ccccc1)C(O)=[N+]([O-])O; 0.329; 0.351
- O=CC(O)C(=O)OCBr: O=CC(O)=C(O)OCBr; 0.423; 0.444
- O=CC(O)C(=O)OCBr: O=C(OCBr)C(O)=CO; -0.139; -0.129
- O=CC(O)C(=O)OCBr: O=CC(=O)C(O)OCBr; 0.640; 0.625
- O=CC(O)C(=O)OCBr: O=C(CO)C(=O)OCBr; 0.042; 0.025
- O=CC(O)C(=O)OCC(=O)O: O=C(OC=C(O)O)C(O)=CO; 1.098; 1.076
- O=CC(O)C(=O)OCC(=O)O: O=CC(=O)C(O)OCC(=O)O; 0.798; 0.788
- O=CC(O)C(=O)OCC(=O)O: O=C(O)COC(=O)C(=O)CO; 0.034; 0.034
- O=CC(O)C(=O)OCC(=O)O: O=C(CO)C(=O)OC=C(O)O; 1.096; 1.060